Proton affinities (calculated, isolated molecules, 298.15 K, machine-learned potential, ±0.5 kcal/mol)

C#Cc1cc(N)n[nH]1

ion formed: atom; proton affinity (kcal/mol)
C#Cc1cc(N)[nH+][nH]1: N; 218.9
C#Cc1cc([NH3+])n[nH]1: N; 209.0

C#Cc1cc(O)n[nH]1

C#Cc1cc(O)[nH+][nH]1: N; 212.1
C#Cc1cc([OH2+])n[nH]1: O; 172.9

C#Cc1cc(S)n[nH]1

C#Cc1cc(S)[nH+][nH]1: N; 211.9
C#Cc1cc([SH2+])n[nH]1: S; 186.8

C=Cc1cc(O)[nH]n1

C=Cc1cc(O)[nH][nH+]1: N; 220.0
C=Cc1cc([OH2+])[nH]n1: O; 163.1